Vibrations, calculated (gas phase, harmonic)

O=S(=O)(N[C@@]12CCC[C@H]1NCC2)[C@H]1C[C@@H]2CCCC[C@H]2N1, C15H27N3O2S

Vibrational wavenumbers, cm⁻¹: 31, 35, 62, 69, 102, 117, 121, 148, 164, 202, 208, 218, 249, 270, 283, 309, 321, 346, 364, 398, 434, 446, 466, 493, 511, 523, 551, 554, 585, 605, 612, 644, 677, 703, 753, 762, 801, 814, 838, 846, 854, 862, 870, 877, 893, 908, 926, 938, 948, 959, 970, 975, 997, 1004, 1019, 1053, 1066, 1068, 1076, 1082, 1096, 1100, 1126, 1131, 1148, 1158, 1164, 1172, 1176, 1178, 1193, 1202, 1221, 1239, 1241, 1252, 1255, 1271, 1276, 1279, 1286, 1304, 1308, 1317, 1324, 1331, 1334, 1343, 1346, 1353, 1368, 1375, 1377, 1380, 1384, 1406, 1417, 1420, 1424, 1433, 1449, 1486, 1490, 1492, 1496, 1497, 1501, 1507, 1507, 1516, 1533, 2909, 2932, 3015, 3019, 3020, 3025, 3030, 3036, 3037, 3059, 3062, 3064, 3067, 3074, 3074, 3078, 3080, 3088, 3092, 3110, 3120, 3129, 3146, 3148, 3492, 3557, 3558
Zero-point energy: 268.2 kcal/mol
Entropy at 298.15 K (vibrations below 60 cm^-1 counted as 60): 582.0 J/(mol K)
Rotational constants (GHz): 0.491, 0.218, 0.186

CO[C@@](O)(CP(C)C)C1CCC1, C9H19O2P

Vibrational wavenumbers, cm⁻¹: 55, 71, 84, 102, 124, 144, 185, 195, 206, 211, 221, 230, 283, 290, 309, 341, 388, 419, 508, 564, 611, 673, 692, 731, 746, 757, 790, 806, 836, 879, 893, 923, 927, 945, 966, 971, 998, 1008, 1046, 1100, 1123, 1138, 1184, 1203, 1216, 1220, 1237, 1261, 1262, 1264, 1266, 1282, 1292, 1314, 1330, 1352, 1425, 1455, 1466, 1470, 1474, 1478, 1482, 1484, 1491, 1507, 1517, 1522, 3025, 3028, 3031, 3036, 3062, 3064, 3066, 3076, 3100, 3104, 3112, 3114, 3116, 3127, 3128, 3137, 3141, 3150, 3728
Zero-point energy: 170.5 kcal/mol
Entropy at 298.15 K (vibrations below 60 cm^-1 counted as 60): 502.3 J/(mol K)
Rotational constants (GHz): 1.396, 0.495, 0.412

C=Cc1cc(C(N)=O)cc([N+](=O)[O-])c1, C9H8N2O3

Vibrational wavenumbers, cm⁻¹: 33, 47, 52, 117, 143, 154, 187, 221, 304, 332, 347, 368, 424, 445, 473, 509, 553, 558, 598, 634, 656, 725, 758, 778, 784, 908, 922, 931, 936, 940, 965, 1015, 1016, 1068, 1096, 1129, 1151, 1250, 1275, 1334, 1351, 1373, 1398, 1442, 1479, 1500, 1595, 1625, 1636, 1664, 1686, 1762, 3158, 3168, 3199, 3230, 3232, 3251, 3604, 3738
Zero-point energy: 101.8 kcal/mol
Entropy at 298.15 K (vibrations below 60 cm^-1 counted as 60): 470.5 J/(mol K)
Rotational constants (GHz): 0.767, 0.578, 0.331